## Reaction energies, computed (isolated molecules, 298.15 K, machine-learned potential, ±3 kJ/mol)

| reaction | type | reaction enthalpy (kJ/mol) | Gibbs energy of reaction (kJ/mol) | log10 K |
| --- | --- | --- | --- | --- |
| CCN (ethylamine) + NCCNC(=O)c1ccccc1 = NCC(CN)NC(=O)c1ccccc1 + C (methane) | reverse of the exchange of groups with methane | -31.5 | -18.5 | 3.2 |
| NCC(NC(=O)c1ccccc1)C(N)Cl + Cl (hydrogen chloride) = NCC(CN)NC(=O)c1ccccc1 + ClCl (chlorine) | reverse of the chlorination of a saturated carbon | 136.6 | 134.0 | -23.5 |
| NCC(CN)NC(=O)c1ccc([N+](=O)[O-])cc1 + O (water) = NCC(CN)NC(=O)c1ccccc1 + O[N+](=O)[O-] (nitric acid) | reverse of the nitration of the aromatic ring with nitric acid | 121.3 | 118.0 | -20.7 |
| NCC(CN)NC(=O)c1ccc(Cl)cc1 + Cl (hydrogen chloride) = NCC(CN)NC(=O)c1ccccc1 + ClCl (chlorine) | reverse of the chlorination of the aromatic ring | 123.3 | 121.0 | -21.2 |
| C#CCC(=O)Nc1cc(C(C)C)ccc1Cl + Cl (hydrogen chloride) = C#CCC(=O)Nc1cccc(C(C)C)c1 + ClCl (chlorine) | reverse of the chlorination of the aromatic ring | 126.2 | 123.2 | -21.6 |
| C#CC(Cl)C(=O)Nc1cccc(C(C)C)c1 + Cl (hydrogen chloride) = C#CCC(=O)Nc1cccc(C(C)C)c1 + ClCl (chlorine) | reverse of the chlorination of a saturated carbon | 93.6 | 90.3 | -15.8 |
| C#CCC(=O)Nc1cccc(C(C)CCl)c1 + Cl (hydrogen chloride) = C#CCC(=O)Nc1cccc(C(C)C)c1 + ClCl (chlorine) | reverse of the chlorination of a saturated carbon | 120.4 | 117.0 | -20.5 |
| C#CCC(=O)Nc1cc(Cl)cc(C(C)C)c1 + Cl (hydrogen chloride) = C#CCC(=O)Nc1cccc(C(C)C)c1 + ClCl (chlorine) | reverse of the chlorination of the aromatic ring | 122.2 | 119.9 | -21.0 |
| CC(O)CC(F)(F)F + O=P(O)(O)O (phosphoric acid) = CC(CC(F)(F)F)OP(=O)(O)O + O (water) | reverse of the hydrolysis of the phosphate | -7.4 | -1.7 | 0.3 |
| CCC(F)(F)F + CCOP(=O)(O)O = CC(CC(F)(F)F)OP(=O)(O)O + C (methane) | reverse of the exchange of groups with methane | -15.7 | -1.9 | 0.3 |
| CC (ethane) + O=P(O)(O)OCCC(F)(F)F = CC(CC(F)(F)F)OP(=O)(O)O + C (methane) | reverse of the exchange of groups with methane | -29.0 | -22.6 | 4.0 |
| CC(Cl)(CC(F)(F)F)OP(=O)(O)O + Cl (hydrogen chloride) = CC(CC(F)(F)F)OP(=O)(O)O + ClCl (chlorine) | reverse of the chlorination of a saturated carbon | 120.5 | 114.9 | -20.1 |
| FN1CCN(Cl)C(Cl)C1 + Cl (hydrogen chloride) = FN1CCN(Cl)CC1 + ClCl (chlorine) | reverse of the chlorination of a saturated carbon | 113.9 | 110.4 | -19.3 |
| FN1CCN(Cl)CC1Cl + Cl (hydrogen chloride) = FN1CCN(Cl)CC1 + ClCl (chlorine) | reverse of the chlorination of a saturated carbon | 117.1 | 115.0 | -20.2 |